Bond strengths (calculated, gas phase, 298.15 K, some bonds left out, ±0.03 eV)

NCC1c2[nH]ccc2CCOC1COc1ccc(O)nc1

bond: radicals formed | bond dissociation enthalpy (eV)
C-N: [NH2] (amino radical) + [CH2]C1c2[nH]ccc2CCOC1COc1ccc(O)nc1 | 3.764
C-C: [CH2]N + Oc1ccc(OCC2[CH]c3[nH]ccc3CCO2)cn1 | 2.967
C-C: NCC1[CH]OCCc2cc[nH]c21 + [CH2]Oc1ccc(O)nc1 | 3.692
C-O: [CH2]C1OCCc2cc[nH]c2C1CN + [O]c1ccc(O)nc1 | 2.711
C-O: NCC1c2[nH]ccc2CCOC1C[O] + Oc1cc[c]cn1 | 4.340
C-O: NCC1c2[nH]ccc2CCOC1COc1cc[c]nc1 + [OH] (hydroxyl radical) | 4.917
N-H: [NH]CC1c2[nH]ccc2CCOC1COc1ccc(O)nc1 + [H] (hydrogen atom) | 4.365
C-H: N[CH]C1c2[nH]ccc2CCOC1COc1ccc(O)nc1 + [H] (hydrogen atom) | 3.963
C-H: NC[C]1c2[nH]ccc2CCOC1COc1ccc(O)nc1 + [H] (hydrogen atom) | 3.619
N-H: NCC1C2=C(C=C[N]2)CCOC1COc1ccc(O)nc1 + [H] (hydrogen atom) | 4.001
C-H: NCC1c2[nH][c]cc2CCOC1COc1ccc(O)nc1 + [H] (hydrogen atom) | 5.151
C-H: NCC1c2[nH]c[c]c2CCOC1COc1ccc(O)nc1 + [H] (hydrogen atom) | 5.119
C-H: NCC1c2[nH]ccc2[CH]COC1COc1ccc(O)nc1 + [H] (hydrogen atom) | 3.959
C-H: NCC1c2[nH]ccc2C[CH]OC1COc1ccc(O)nc1 + [H] (hydrogen atom) | 4.147
C-H: NCC1[C](COc2ccc(O)nc2)OCCc2cc[nH]c21 + [H] (hydrogen atom) | 4.174
C-H: NCC1c2[nH]ccc2CCOC1[CH]Oc1ccc(O)nc1 + [H] (hydrogen atom) | 4.141
C-H: NCC1c2[nH]ccc2CCOC1COc1[c]cc(O)nc1 + [H] (hydrogen atom) | 4.879
C-H: NCC1c2[nH]ccc2CCOC1COc1c[c]c(O)nc1 + [H] (hydrogen atom) | 4.957
O-H: NCC1c2[nH]ccc2CCOC1COc1ccc([O])nc1 + [H] (hydrogen atom) | 3.927
C-H: NCC1c2[nH]ccc2CCOC1COc1[c]nc(O)cc1 + [H] (hydrogen atom) | 4.640

NCC=Cc1ncns1

C-N: [NH2] (amino radical) + [CH2]C=Cc1ncns1 | 2.962
C-C: [CH2]N + [CH]=Cc1ncns1 | 4.133
C-C: [CH]=CCN + [c]1ncns1 | 5.200
N-H: [NH]CC=Cc1ncns1 + [H] (hydrogen atom) | 4.342
C-H: N[CH]C=Cc1ncns1 + [H] (hydrogen atom) | 3.112
C-H: NC[C]=Cc1ncns1 + [H] (hydrogen atom) | 4.713
C-H: NCC=[C]c1ncns1 + [H] (hydrogen atom) | 4.589
C-H: NCC=Cc1n[c]ns1 + [H] (hydrogen atom) | 4.906

NCCC(F)OC1CCCCC1

C-N: [NH2] (amino radical) + [CH2]CC(F)OC1CCCCC1 | 3.711
C-C: [CH2]N + [CH2]C(F)OC1CCCCC1 | 3.672
C-C: [CH2]CN + F[CH]OC1CCCCC1 | 4.022
C-F: NCC[CH]OC1CCCCC1 + [F] (fluorine atom) | 5.096
C-O: NCC[CH]F + [O]C1CCCCC1 | 4.157
C-O: NCCC([O])F + [CH]1CCCCC1 | 3.699
N-H: [NH]CCC(F)OC1CCCCC1 + [H] (hydrogen atom) | 4.312
C-H: N[CH]CC(F)OC1CCCCC1 + [H] (hydrogen atom) | 4.006
C-H: NC[CH]C(F)OC1CCCCC1 + [H] (hydrogen atom) | 4.392
C-H: NCC[C](F)OC1CCCCC1 + [H] (hydrogen atom) | 4.252
C-H: NCCC(F)O[C]1CCCCC1 + [H] (hydrogen atom) | 4.175
C-H: NCCC(F)OC1[CH]CCCC1 + [H] (hydrogen atom) | 4.343
C-H: NCCC(F)OC1C[CH]CCC1 + [H] (hydrogen atom) | 4.286
C-H: NCCC(F)OC1CC[CH]CC1 + [H] (hydrogen atom) | 4.304

NCCC(O)(CCO)n1c(F)nnc1[N+](=O)[O-]

C-N: [NH2] (amino radical) + [CH2]CC(O)(CCO)n1c(F)nnc1[N+](=O)[O-] | 3.809
C-C: [CH2]N + [CH2]C(O)(CCO)n1c(F)nnc1[N+](=O)[O-] | 3.753
C-C: [CH2]CN + O=[N+]([O-])c1nnc(F)n1[C](O)CCO | 3.774
C-O: NCC[C](CCO)n1c(F)nnc1[N+](=O)[O-] + [OH] (hydroxyl radical) | 4.136
C-C: NCC[C](O)n1c(F)nnc1[N+](=O)[O-] + [CH2]CO | 3.612
C-C: [CH2]C(O)(CCN)n1c(F)nnc1[N+](=O)[O-] + [CH2]O | 3.849
C-O: [CH2]CC(O)(CCN)n1c(F)nnc1[N+](=O)[O-] + [OH] (hydroxyl radical) | 4.025
C-N: NCC[C](O)CCO + O=[N+]([O-])C1=NN=C(F)[N]1 | 3.691
C-F: NCCC(O)(CCO)n1[c]nnc1[N+](=O)[O-] + [F] (fluorine atom) | 5.440
N-H: [NH]CCC(O)(CCO)n1c(F)nnc1[N+](=O)[O-] + [H] (hydrogen atom) | 4.392
C-H: N[CH]CC(O)(CCO)n1c(F)nnc1[N+](=O)[O-] + [H] (hydrogen atom) | 4.114
C-H: NC[CH]C(O)(CCO)n1c(F)nnc1[N+](=O)[O-] + [H] (hydrogen atom) | 4.354
O-H: NCCC([O])(CCO)n1c(F)nnc1[N+](=O)[O-] + [H] (hydrogen atom) | 4.576
C-H: NCCC(O)([CH]CO)n1c(F)nnc1[N+](=O)[O-] + [H] (hydrogen atom) | 4.400
C-H: NCCC(O)(C[CH]O)n1c(F)nnc1[N+](=O)[O-] + [H] (hydrogen atom) | 4.048
O-H: NCCC(O)(CC[O])n1c(F)nnc1[N+](=O)[O-] + [H] (hydrogen atom) | 4.616

NCCC1CCCC1

C-N: [NH2] (amino radical) + [CH2]CC1CCCC1 | 3.694
C-C: [CH2]N + [CH2]C1CCCC1 | 3.537
C-C: [CH2]CN + [CH]1CCCC1 | 3.714
N-H: [NH]CCC1CCCC1 + [H] (hydrogen atom) | 4.304
C-H: N[CH]CC1CCCC1 + [H] (hydrogen atom) | 3.981
C-H: NC[CH]C1CCCC1 + [H] (hydrogen atom) | 4.300
C-H: NCC[C]1CCCC1 + [H] (hydrogen atom) | 4.089
C-H: NCCC1[CH]CCC1 + [H] (hydrogen atom) | 4.188
C-H: NCCC1C[CH]CC1 + [H] (hydrogen atom) | 4.166

NCCC1Cc2cccc(C(N)=O)c2SC1S

C-C: [CH2]N + [CH2]C1Cc2cccc(C(N)=O)c2SC1S | 3.590
C-C: [CH2]CN + NC(=O)c1cccc2c1SC(S)[CH]C2 | 3.791
C-C: NCCC1Cc2ccc[c]c2SC1S + N[C]=O | 4.281
C-N: NCCC1Cc2cccc([C]=O)c2SC1S + [NH2] (amino radical) | 4.162
C-S: NCCC1[CH]Sc2c(cccc2C(N)=O)C1 + [SH] (sulfanyl radical) | 2.895
N-H: [NH]CCC1Cc2cccc(C(N)=O)c2SC1S + [H] (hydrogen atom) | 4.333
C-H: N[CH]CC1Cc2cccc(C(N)=O)c2SC1S + [H] (hydrogen atom) | 3.961
C-H: NC[CH]C1Cc2cccc(C(N)=O)c2SC1S + [H] (hydrogen atom) | 4.287
C-H: NCC[C]1Cc2cccc(C(N)=O)c2SC1S + [H] (hydrogen atom) | 4.093
C-H: NCCC1[CH]c2cccc(C(N)=O)c2SC1S + [H] (hydrogen atom) | 3.711
C-H: NCCC1Cc2[c]ccc(C(N)=O)c2SC1S + [H] (hydrogen atom) | 4.871
C-H: NCCC1Cc2c[c]cc(C(N)=O)c2SC1S + [H] (hydrogen atom) | 4.896
C-H: NCCC1Cc2cc[c]c(C(N)=O)c2SC1S + [H] (hydrogen atom) | 4.861
N-H: [NH]C(=O)c1cccc2c1SC(S)C(CCN)C2 + [H] (hydrogen atom) | 4.787
C-H: NCCC1Cc2cccc(C(N)=O)c2S[C]1S + [H] (hydrogen atom) | 3.797
S-H: NCCC1Cc2cccc(C(N)=O)c2SC1[S] + [H] (hydrogen atom) | 3.661